Geometry of C/C(=C/c1ccc([N+](=O)[O-])cc1)CO, C10H11NO3, calculated (isolated molecules, Å, at the energy minimum)

Rotational constants (GHz): 1.822, 0.312, 0.274

25
C10H11NO3
C 0.814 0.375 -0.667
H 2.275 0.229 -2.249
C -1.018 0.536 1.042
C 0.274 -0.003 -2.961
C -1.005 0.389 3.517
C -1.083 -0.020 -2.677
H -1.833 1.092 3.453
H 0.823 -1.373 1.197
C 1.231 0.201 -1.979
O -0.152 -0.402 -5.190
O 1.909 -0.136 -4.579
C 0.727 -0.864 2.157
H -2.538 0.157 -1.122
C -0.546 0.341 -0.337
H 1.544 0.564 0.108
C -1.483 0.163 -1.362
N 0.710 -0.194 -4.348
H 2.614 -0.684 2.632
C -0.462 0.051 2.162
O 1.892 -0.084 2.434
H -1.794 -0.173 -3.473
H 0.591 -1.620 2.936
H -0.219 0.832 4.130
H -1.920 1.132 1.143
H -1.349 -0.510 4.032